Calculated bonds broken and formed (gas phase, 298.15 K, bond dissociation enthalpies in kcal/mol, machine-learned potential, ±0.5 kcal/mol):

COC(=O)CCCCl + ammonia (N) → NCCCCl + methyl formate (COC=O); broken C-C in COC(=O)CCCCl 94.9, N-H in ammonia (N) 107.2; formed C-N in NCCCCl 86.4, C-H in methyl formate (COC=O) 99.4; ΔH 202.1 - 185.8 = 16.3 kcal/mol

CC#CC(=O)CCCl + hydrogen chloride (Cl) → CC#CC(=O)Cl + chloroethane (CCCl); broken C-C in CC#CC(=O)CCCl 82.3, Cl-H in hydrogen chloride (Cl) 103.0; formed C-Cl in CC#CC(=O)Cl 79.9, C-H in chloroethane (CCCl) 101.5; ΔH 185.3 - 181.4 = 3.9 kcal/mol

C#Cc1ccc(CC)o1 + bromine (BrBr) → bromoethane (CCBr) + C#Cc1ccc(Br)o1; broken C-C in C#Cc1ccc(CC)o1 112.1, Br-Br in bromine (BrBr) 46.0; formed C-Br in bromoethane (CCBr) 70.9, C-Br in C#Cc1ccc(Br)o1 85.7; ΔH 158.1 - 156.6 = 1.5 kcal/mol

COC(=O)N1CCC(C(C)C)CC1=O + hydrogen fluoride (F) → COC(=O)N1CCC(F)CC1=O + propane (CCC); broken C-C in COC(=O)N1CCC(C(C)C)CC1=O 84.9, F-H in hydrogen fluoride (F) 136.3; formed C-F in COC(=O)N1CCC(F)CC1=O 112.8, C-H in propane (CCC) 98.4; ΔH 221.2 - 211.2 = 10.0 kcal/mol

CC(=O)Cc1cnco1 + chloromethane (CCl) → Cc1cnco1 + CC(=O)CCl; broken C-C in CC(=O)Cc1cnco1 107.0, C-Cl in chloromethane (CCl) 83.6; formed C-C in Cc1cnco1 114.8, C-Cl in CC(=O)CCl 76.2; ΔH 190.6 - 191.0 = -0.4 kcal/mol

COC(=O)C(C)(C)COC(C)=O + chloromethane (CCl) → CC(=O)OCC(C)(C)C + COC(=O)Cl; broken C-C in COC(=O)C(C)(C)COC(C)=O 91.2, C-Cl in chloromethane (CCl) 83.6; formed C-C in CC(=O)OCC(C)(C)C 88.2, C-Cl in COC(=O)Cl 86.0; ΔH 174.8 - 174.2 = 0.6 kcal/mol

CC(=O)CC1=CC(c2ccncc2)C1 + hydrogen bromide (Br) → CC(=O)CC1=CC(Br)C1 + pyridine (c1ccncc1); broken C-C in CC(=O)CC1=CC(c2ccncc2)C1 95.6, Br-H in hydrogen bromide (Br) 87.2; formed C-Br in CC(=O)CC1=CC(Br)C1 63.4, C-H in pyridine (c1ccncc1) 111.9; ΔH 182.8 - 175.3 = 7.5 kcal/mol